## Bond strengths, computed (gas phase, 298.15 K, ±2 kJ/mol)

### C=CSC(C=C)C1CC1

bond	radicals formed	bond dissociation enthalpy (kJ/mol)
C-S	vinyl radical, [CH]=C + C=CC([S])C1CC1	359.7
C-S	C=C[S] + C=C[CH]C1CC1	218.1
C-C	C=CS[CH]C1CC1 + vinyl radical, [CH]=C	389.3
C-C	C=C[CH]SC=C + [CH]1CC1	337.7
C-H	[CH]=CSC(C=C)C1CC1 + hydrogen atom, [H]	462.6
C-H	C=[C]SC(C=C)C1CC1 + hydrogen atom, [H]	432.9
C-H	C=CS[C](C=C)C1CC1 + hydrogen atom, [H]	336.2
C-H	C=[C]C(SC=C)C1CC1 + hydrogen atom, [H]	449.5
C-H	[CH]=CC(SC=C)C1CC1 + hydrogen atom, [H]	466.8
C-H	C=CSC(C=C)[C]1CC1 + hydrogen atom, [H]	442.4
C-H	C=CSC(C=C)C1[CH]C1 + hydrogen atom, [H]	456.5

### OB(O)COCOc1ccccc1

bond	radicals formed	bond dissociation enthalpy (kJ/mol)
B-O	hydroxyl radical, [OH] + O[B]COCOc1ccccc1	629.9
C-B	O[B]O + [CH2]OCOc1ccccc1	424.6
C-O	[CH2]B(O)O + [O]COc1ccccc1	340.5
C-O	[O]CB(O)O + [CH2]Oc1ccccc1	364.6
C-O	[CH2]OCB(O)O + phenoxy radical, [O]c1ccccc1	289.9
C-O	[O]COCB(O)O + phenyl radical, [c]1ccccc1	419.6
O-H	[O]B(O)COCOc1ccccc1 + hydrogen atom, [H]	485.9
C-H	OB(O)[CH]OCOc1ccccc1 + hydrogen atom, [H]	375.2
C-H	OB(O)CO[CH]Oc1ccccc1 + hydrogen atom, [H]	408.4
C-H	OB(O)COCOc1[c]cccc1 + hydrogen atom, [H]	471.6
C-H	OB(O)COCOc1c[c]ccc1 + hydrogen atom, [H]	470.6
C-H	OB(O)COCOc1cc[c]cc1 + hydrogen atom, [H]	475.4

### C#CC1COC(C#C)C1

bond	radicals formed	bond dissociation enthalpy (kJ/mol)
C-C	[C]#C + C#CC1C[CH]CO1	511.9
C-C	C#CC1C[CH]OC1 + [C]#C	492.0
C-H	[C]#CC1COC(C#C)C1 + hydrogen atom, [H]	558.6
C-H	C#C[C]1COC(C#C)C1 + hydrogen atom, [H]	360.7
C-H	C#CC1[CH]OC(C#C)C1 + hydrogen atom, [H]	398.3
C-H	C#C[C]1CC(C#C)CO1 + hydrogen atom, [H]	344.9
C-H	[C]#CC1CC(C#C)CO1 + hydrogen atom, [H]	555.7
C-H	C#CC1[CH]C(C#C)OC1 + hydrogen atom, [H]	418.9

### C=CCC=NC

bond	radicals formed	bond dissociation enthalpy (kJ/mol)
C-C	vinyl radical, [CH]=C + [CH2]C=NC	372.3
C-C	allyl radical, [CH2]C=C + [CH]=NC	313.8
C-N	C=CCC=[N] + methyl radical, [CH3]	311.2
C-H	[CH]=CCC=NC + hydrogen atom, [H]	465.4
C-H	C=[C]CC=NC + hydrogen atom, [H]	453.3
C-H	C=C[CH]C=NC + hydrogen atom, [H]	324.1
C-H	C=CC[C]=NC + hydrogen atom, [H]	408.3
C-H	[CH2]N=CCC=C + hydrogen atom, [H]	372.6

### CC(C)C(C)CS(C)(=O)=O

bond	radicals formed	bond dissociation enthalpy (kJ/mol)
C-C	methyl radical, [CH3] + C[CH]C(C)CS(C)(=O)=O	366.1
C-C	isopropyl radical, C[CH]C + C[CH]CS(C)(=O)=O	346.8
C-C	CC(C)[CH]CS(C)(=O)=O + methyl radical, [CH3]	358.5
C-C	C[CH]C(C)C + [CH2]S(C)(=O)=O	377.0
C-S	[CH2]C(C)C(C)C + C[S](=O)=O	300.5
C-S	CC(C)C(C)C[S](=O)=O + methyl radical, [CH3]	297.2
C-H	[CH2]C(C)C(C)CS(C)(=O)=O + hydrogen atom, [H]	424.0
C-H	C[C](C)C(C)CS(C)(=O)=O + hydrogen atom, [H]	399.9
C-H	C[C](CS(C)(=O)=O)C(C)C + hydrogen atom, [H]	393.1
C-H	[CH2]C(CS(C)(=O)=O)C(C)C + hydrogen atom, [H]	424.4
C-H	CC(C)C(C)[CH]S(C)(=O)=O + hydrogen atom, [H]	415.8
C-H	[CH2]S(=O)(=O)CC(C)C(C)C + hydrogen atom, [H]	437.6

### COC(c1c(F)cccc1C=NO)C(C)(C)C

bond	radicals formed	bond dissociation enthalpy (kJ/mol)
C-O	methyl radical, [CH3] + CC(C)(C)C([O])c1c(F)cccc1C=NO	350.0
C-O	methoxy radical, C[O] + CC(C)(C)[CH]c1c(F)cccc1C=NO	335.5
C-C	CO[CH]C(C)(C)C + ON=Cc1[c]c(F)ccc1	416.3
C-F	COC(c1[c]cccc1C=NO)C(C)(C)C + fluorine atom, [F]	525.1
C-C	COC(c1[c]cccc1F)C(C)(C)C + [CH]=NO	458.4
N-O	COC(c1c(F)cccc1C=[N])C(C)(C)C + hydroxyl radical, [OH]	261.2
C-C	CO[CH]c1c(F)cccc1C=NO + tert-butyl radical, C[C](C)C	299.3
C-C	COC([C](C)C)c1c(F)cccc1C=NO + methyl radical, [CH3]	360.4
C-H	[CH2]OC(c1c(F)cccc1C=NO)C(C)(C)C + hydrogen atom, [H]	404.3
C-H	CO[C](c1c(F)cccc1C=NO)C(C)(C)C + hydrogen atom, [H]	384.1
C-H	COC(c1c(F)[c]ccc1C=NO)C(C)(C)C + hydrogen atom, [H]	482.1
C-H	COC(c1c(F)c[c]cc1C=NO)C(C)(C)C + hydrogen atom, [H]	473.8
C-H	COC(c1c(C=NO)[c]ccc1F)C(C)(C)C + hydrogen atom, [H]	477.3
C-H	COC(c1c(F)cccc1[C]=NO)C(C)(C)C + hydrogen atom, [H]	426.4
O-H	COC(c1c(F)cccc1C=N[O])C(C)(C)C + hydrogen atom, [H]	350.7
C-H	[CH2]C(C)(C)C(OC)c1c(F)cccc1C=NO + hydrogen atom, [H]	424.5

### Cc1cc(N(C)C)oc1S

bond	radicals formed	bond dissociation enthalpy (kJ/mol)
C-C	methyl radical, [CH3] + CN(C)c1c[c]c(S)o1	466.3
C-N	Cc1c[c]oc1S + C[N]C	437.8
C-N	C[N]c1cc(C)c(S)o1 + methyl radical, [CH3]	255.7
C-S	Cc1[c]oc(N(C)C)c1 + sulfanyl radical, [SH]	406.2
C-H	[CH2]c1cc(N(C)C)oc1S + hydrogen atom, [H]	374.3
C-H	Cc1[c]c(N(C)C)oc1S + hydrogen atom, [H]	499.1
C-H	[CH2]N(C)c1cc(C)c(S)o1 + hydrogen atom, [H]	385.0
S-H	Cc1cc(N(C)C)oc1[S] + hydrogen atom, [H]	275.1

### C=COC(C=CP(C)C)SC

bond	radicals formed	bond dissociation enthalpy (kJ/mol)
C-O	vinyl radical, [CH]=C + CSC([O])C=CP(C)C	402.7
C-O	C=C[O] + CS[CH]C=CP(C)C	195.7
C-C	C=CO[CH]SC + [CH]=CP(C)C	395.3
C-P	[CH]=CC(OC=C)SC + C[P]C	359.2
C-P	C=COC(C=C[P]C)SC + methyl radical, [CH3]	293.0
C-S	C=CO[CH]C=CP(C)C + C[S]	235.9
C-S	C=COC([S])C=CP(C)C + methyl radical, [CH3]	309.4
C-H	[CH]=COC(C=CP(C)C)SC + hydrogen atom, [H]	477.0
C-H	C=[C]OC(C=CP(C)C)SC + hydrogen atom, [H]	456.3
C-H	C=CO[C](C=CP(C)C)SC + hydrogen atom, [H]	340.2
C-H	C=COC([C]=CP(C)C)SC + hydrogen atom, [H]	456.8
C-H	C=COC(C=[C]P(C)C)SC + hydrogen atom, [H]	430.1
C-H	[CH2]P(C)C=CC(OC=C)SC + hydrogen atom, [H]	412.5
C-H	[CH2]SC(C=CP(C)C)OC=C + hydrogen atom, [H]	398.5